## Tautomeric equilibria (computed, isolated molecules, 298.15 K, ±0.4 to 0.8 kcal/mol)

| tautomer A | tautomer B | ΔH (A to B) (kcal/mol) | ΔG (A to B) (kcal/mol) |
| --- | --- | --- | --- |
| CCC=C1C=CC=CN1 | CCCc1ccccn1 | -21.9 | -21.5 |
| CCC=C1N=C(F)NO1 | CCCc1nc(F)no1 | -30.1 | -29.7 |
| CCC=C1NC(F)=NO1 | CCCc1nc(F)no1 | -27.9 | -27.4 |
| CCCc1nnn[nH]1 | CCCc1nn[nH]n1 | -1.4 | -1.3 |
| CCN(C(O)=C(SC)SC1CCCO1)c1ncn[nH]1 | CCN(C(=O)C(SC)SC1CCCO1)c1nc[nH]n1 | -15.8 | -16.1 |
| CCN(C(=O)C(SC)SC1CCCO1)c1nnc[nH]1 | CCN(C(=O)C(SC)SC1CCCO1)c1nc[nH]n1 | -3.1 | -3.6 |
| CCN(C(O)=C(SC)SC1CCCO1)c1nnc[nH]1 | CCN(C(=O)C(SC)SC1CCCO1)c1nc[nH]n1 | -20.1 | -20.7 |
| CCN(C(=O)C(SC)SC1CCCO1)c1ncn[nH]1 | CCN(C(=O)C(SC)SC1CCCO1)c1nc[nH]n1 | 0.0 | -1.2 |